Conformers (computed, isolated molecules, atoms numbered as in the SMILES, hydrogens last, machine-learned potential, ±0.1 kcal/mol):

CC(=O)OCC#CCCl

| conformer | shape | relative energy (kcal/mol) |
| --- | --- | --- |
| 1 | C1-C2-O4-C5 177°; C2-O4-C5-C6 -79° | 0.00 |
| 2 | C1-C2-O4-C5 177°; C2-O4-C5-C6 -79° | 0.06 |
| 3 | C1-C2-O4-C5 180°; C2-O4-C5-C6 -179° | 0.19 |
| 4 | C1-C2-O4-C5 -177°; C2-O4-C5-C6 79° | 0.21 |
| 5 | C1-C2-O4-C5 178°; C2-O4-C5-C6 177° | 0.22 |

CC(=O)OCC#COc1ccccc1

| conformer | shape | relative energy (kcal/mol) |
| --- | --- | --- |
| 1 | C1-C2-O4-C5 177°; C2-O4-C5-C6 -71°; C7-O8-C9-C10 175° | 0.00 |
| 2 | C1-C2-O4-C5 -177°; C2-O4-C5-C6 71°; C7-O8-C9-C10 -175° | 0.01 |
| 3 | C1-C2-O4-C5 176°; C2-O4-C5-C6 -71°; C7-O8-C9-C10 179° | 0.01 |
| 4 | C1-C2-O4-C5 -179°; C2-O4-C5-C6 71°; C7-O8-C9-C10 3° | 0.04 |